Geometry, calculated (gas phase, Å, at the energy minimum):

18
C5H8O4S
H -0.858 0.434 1.136
H -0.768 2.284 -0.564
H 1.261 -0.367 2.733
O -2.102 -0.127 -0.056
C -1.264 1.963 -1.477
S -1.528 0.191 -1.398
O 0.050 0.628 1.428
C 0.582 -1.436 -0.422
H -2.244 2.420 -1.577
H 2.281 -0.584 0.516
C 0.294 -0.190 -1.268
O 0.078 -2.470 -0.788
C 1.453 -1.245 0.779
C 0.618 -0.587 1.883
O 1.126 0.404 -1.887
H 1.833 -2.213 1.100
H -0.650 2.172 -2.350
H -0.161 -1.277 2.211
SMILES: C[S@](=O)C(=O)C(=O)CCO

20
C5H10O5
C 1.921 -0.467 0.485
O -0.667 1.323 1.546
C -0.132 -0.403 -1.000
C -1.461 1.320 0.347
O -1.309 -1.132 -1.289
H -1.069 1.333 -1.737
H -1.055 -2.061 -1.287
H -1.936 2.294 0.232
H 0.338 1.690 -0.751
H -0.079 -1.030 1.068
O 2.931 -1.001 0.101
O 0.745 -2.443 -0.148
C 0.563 -1.085 0.188
C -0.543 1.050 -0.825
H 1.685 -2.530 -0.361
H 0.563 -0.465 -1.846
H -1.234 1.437 2.310
H 1.030 0.940 1.403
H -2.231 0.551 0.408
O 1.939 0.678 1.156
SMILES: O=C(O)[C@H](O)[C@@H](O)CCO

44
C15H26ClNO
H 3.124 -0.287 -0.340
H 1.502 -1.884 1.699
H 1.835 -1.371 -1.729
C 0.790 1.614 2.146
C -1.888 -0.293 0.436
C -0.035 0.340 1.988
H -2.758 3.876 0.884
C -0.372 -0.010 0.522
H -3.775 0.780 0.973
C 2.966 -0.692 0.663
C 2.081 1.619 1.350
C -0.071 -1.609 -2.632
H 4.046 0.847 1.652
H -0.179 0.887 -0.069
H 3.833 -1.324 0.866
H 0.183 2.464 1.834
N -2.239 2.095 0.686
C -2.719 0.918 0.747
O -3.238 3.048 0.954
H -2.882 0.461 -2.566
C 0.837 -0.954 -1.580
C 1.739 -1.607 0.670
C -1.213 -0.745 -3.171
H 2.042 -2.540 0.187
H 1.877 1.648 0.281
H 0.933 0.116 -1.788
H -0.958 0.496 2.546
H 2.839 0.104 2.679
H -1.890 -1.387 -3.740
H -3.483 -0.943 -0.843
C -1.998 0.017 -2.107
C 3.027 0.464 1.663
H 0.542 -1.906 -3.485
H 1.044 1.758 3.199
H -2.122 -1.041 1.203
H -0.805 -0.023 -3.882
H -1.399 0.860 -1.759
H -0.167 -2.067 -0.046
C 0.465 -1.174 -0.089
H -2.025 -1.866 -1.029
H 0.465 -0.494 2.478
C -2.397 -0.850 -0.906
Cl 2.907 3.195 1.674
H -0.464 -2.541 -2.219
SMILES: O/N=C/[C@H]1CCCCC[C@H]2CCC[C@H](Cl)CC[C@@H]21

44
C15H26ClNO
C 1.674 0.224 -0.578
H 2.097 0.400 1.550
H -1.987 -0.516 2.222
H 1.234 -1.902 2.472
C 2.623 0.161 0.628
H 0.233 1.614 0.130
H 4.088 -1.313 0.072
C 3.286 -1.197 0.799
C -0.756 -0.717 -2.201
H -2.476 -0.249 0.576
H 2.986 -3.272 1.038
H -2.732 0.606 -1.239
O 0.894 -0.375 -3.659
H 2.155 -2.602 -0.340
N -0.126 -1.225 -3.189
C -2.083 2.592 -0.718
H -0.121 -2.097 -0.250
H -3.727 1.951 0.488
C 2.384 -2.423 0.714
H -2.183 1.541 -2.595
C -0.578 0.628 -1.561
H -1.549 -1.363 -1.839
C -1.990 1.565 1.681
C 0.220 0.581 -0.232
H -2.924 3.387 1.079
C 1.076 -2.397 1.510
H 0.052 1.215 -2.231
H 0.262 0.032 1.805
H -1.032 -2.263 1.224
H 3.411 0.907 0.535
H 0.831 -3.434 1.744
H -2.559 1.623 2.610
H -2.694 3.306 -1.274
C -0.145 -1.791 0.797
H 1.684 -0.724 -1.118
H 1.227 -0.869 -4.411
H -1.025 2.035 1.897
C -1.766 0.083 1.336
H 2.037 0.960 -1.295
C -2.741 2.400 0.646
C -1.960 1.312 -1.551
C -0.328 -0.265 0.933
H -1.105 3.067 -0.602
Cl 4.135 -1.196 2.396
SMILES: O/N=C\[C@H]1CCCCC[C@H]2CCC[C@H](Cl)CC[C@H]21

25
C6H14O4S
C -2.135 0.602 -0.586
H 5.107 -0.077 0.897
C 0.336 0.534 -0.163
H 1.472 -1.310 -0.085
C 4.092 -0.441 1.037
O -3.574 -1.321 -1.109
H 1.433 -0.378 1.450
H 0.508 0.754 -1.225
O 2.966 1.868 0.428
C 1.489 -0.316 0.362
O 0.196 1.721 0.585
H 1.078 2.120 0.640
C -0.976 -0.228 -0.060
H -2.145 1.554 -0.056
H -1.687 -1.787 -0.949
H -1.967 0.815 -1.646
O -0.803 -1.434 -0.787
H -4.292 0.584 -0.699
H 3.756 -0.246 2.053
H -1.152 -0.446 1.002
H 4.037 -1.502 0.798
H -3.674 -1.121 -2.042
H -3.628 -0.336 0.648
C -3.478 -0.079 -0.400
S 3.042 0.469 -0.094
SMILES: C[S@](=O)C[C@H](O)[C@H](O)CCO